# Bond dissociation enthalpies (computed, gas phase, 298.15 K, some bonds left out, machine-learned potential, ±0.02 eV)

## NC(=O)c1ccncc1O

bond: radicals formed | bond dissociation enthalpy (eV)
C-N: [NH2] + O=[C]c1ccncc1O | 4.428
C-C: N[C]=O + Oc1[c]ccnc1 | 4.611
C-O: NC(=O)c1[c]cncc1 + [OH] | 5.027
N-H: [NH]C(=O)c1ccncc1O + [H] | 4.903
C-H: NC(=O)c1[c]cncc1O + [H] | 4.784
C-H: NC(=O)c1c[c]ncc1O + [H] | 4.729
C-H: NC(=O)c1ccn[c]c1O + [H] | 4.693
O-H: NC(=O)c1ccncc1[O] + [H] | 3.924

## CP(C)C(=O)C(=O)c1ccncc1

C-P: [CH3] + C[P]C(=O)C(=O)c1ccncc1 | 3.183
C-P: C[P]C + O=[C]C(=O)c1ccncc1 | 2.719
C-C: CP(C)[C]=O + O=[C]c1ccncc1 | 2.888
C-C: CP(C)C(=O)[C]=O + [c]1ccncc1 | 4.028
C-H: [CH2]P(C)C(=O)C(=O)c1ccncc1 + [H] | 4.210
C-H: CP(C)C(=O)C(=O)c1[c]cncc1 + [H] | 4.896
C-H: CP(C)C(=O)C(=O)c1c[c]ncc1 + [H] | 4.673

## CC(=N)C1CO1

C-C: [CH3] + N=[C]C1CO1 | 3.969
C-C: C[C]=N + [CH]1CO1 | 4.101
C-H: [CH2]C(=N)C1CO1 + [H] | 4.026
N-H: CC(=[N])C1CO1 + [H] | 4.000
C-H: CC(=N)[C]1CO1 + [H] | 4.253
C-H: CC(=N)C1[CH]O1 + [H] | 4.545

## CC(=O)Oc1cc(F)cc(S(C)(=O)=O)c1

C-C: [CH3] + CS(=O)(=O)c1cc(F)cc(O[C]=O)c1 | 4.118
C-O: C[C]=O + CS(=O)(=O)c1cc([O])cc(F)c1 | 3.419
C-O: CC([O])=O + CS(=O)(=O)c1c[c]cc(F)c1 | 4.350
C-F: CC(=O)Oc1c[c]cc(S(C)(=O)=O)c1 + [F] | 5.454
C-S: CC(=O)Oc1c[c]cc(F)c1 + C[S](=O)=O | 3.583
C-S: CC(=O)Oc1cc(F)cc([S](=O)=O)c1 + [CH3] | 3.155
C-H: [CH2]C(=O)Oc1cc(F)cc(S(C)(=O)=O)c1 + [H] | 4.275
C-H: CC(=O)Oc1[c]c(F)cc(S(C)(=O)=O)c1 + [H] | 5.039
C-H: CC(=O)Oc1cc(F)[c]c(S(C)(=O)=O)c1 + [H] | 5.111
C-H: [CH2]S(=O)(=O)c1cc(F)cc(OC(C)=O)c1 + [H] | 4.532
C-H: CC(=O)Oc1[c]c(S(C)(=O)=O)cc(F)c1 + [H] | 5.008

## FC(F)(F)c1cccc2cc(S)[nH]c12

C-F: [F] + F[C](F)c1cccc2cc(S)[nH]c12 | 5.159
C-S: FC(F)(F)c1cccc2c[c][nH]c12 + [SH] | 4.109
C-H: FC(F)(F)c1[c]ccc2cc(S)[nH]c12 + [H] | 4.977
C-H: FC(F)(F)c1c[c]cc2cc(S)[nH]c12 + [H] | 4.932
C-H: FC(F)(F)c1cc[c]c2cc(S)[nH]c12 + [H] | 4.922
C-H: FC(F)(F)c1cccc2[c]c(S)[nH]c12 + [H] | 5.267
S-H: FC(F)(F)c1cccc2cc([S])[nH]c12 + [H] | 3.182
N-H: FC(F)(F)c1cccc2c1[N]C(S)=C2 + [H] | 4.050

## O=S(=O)(NC1CSCCCC2CCNC21)c1ccccc1

N-S: O=[S](=O)c1ccccc1 + [NH]C1CSCCCC2CCNC12 | 3.386
C-N: [NH]S(=O)(=O)c1ccccc1 + [CH]1CSCCCC2CCNC12 | 3.988
C-S: O=[S](=O)NC1CSCCCC2CCNC21 + [c]1ccccc1 | 3.675
N-H: O=S(=O)([N]C1CSCCCC2CCNC21)c1ccccc1 + [H] | 4.531
C-H: O=S(=O)(N[C]1CSCCCC2CCNC12)c1ccccc1 + [H] | 3.957
C-H: O=S(=O)(NC1[CH]SCCCC2CCNC21)c1ccccc1 + [H] | 4.218
C-H: O=S(=O)(NC1CS[CH]CCC2CCNC21)c1ccccc1 + [H] | 3.915
C-H: O=S(=O)(NC1CSC[CH]CC2CCNC21)c1ccccc1 + [H] | 4.223
C-H: O=S(=O)(NC1CSCC[CH]C2CCNC21)c1ccccc1 + [H] | 4.202
C-H: O=S(=O)(NC1CSCCC[C]2CCNC21)c1ccccc1 + [H] | 4.158
C-H: O=S(=O)(NC1CSCCCC2[CH]CNC21)c1ccccc1 + [H] | 4.302
C-H: O=S(=O)(NC1CSCCCC2C[CH]NC21)c1ccccc1 + [H] | 4.078
N-H: O=S(=O)(NC1CSCCCC2CC[N]C21)c1ccccc1 + [H] | 4.060
C-H: O=S(=O)(NC1CSCCCC2CCN[C]21)c1ccccc1 + [H] | 3.910
C-H: O=S(=O)(NC1CSCCCC2CCNC21)c1[c]cccc1 + [H] | 4.973
C-H: O=S(=O)(NC1CSCCCC2CCNC21)c1c[c]ccc1 + [H] | 4.990
C-H: O=S(=O)(NC1CSCCCC2CCNC21)c1cc[c]cc1 + [H] | 4.952